**Computed electron affinities of radicals (gas phase, 298.15 K, ±0.017 eV)**

radical    anion       electron affinity (eV)
[S]C=NCCl  [S-]C=NCCl  3.187